Calculated reaction energies (gas phase, 298.15 K, ±0.9 kcal/mol)

reaction: type | reaction enthalpy (kcal/mol) | ΔG (kcal/mol)
- CC(C)(C)COC(=O)c1cccc(C(N)=O)c1 + water, O = CC(C)(C)COC(=O)c1cccc(C(=O)O)c1 + ammonia, N: hydrolysis of the C(=O)-N bond | 0.3 | 0.5
- CC(C)(C)COC(=O)c1cccc(C(N)=O)c1 + chlorine, ClCl = CC(C)(CCl)COC(=O)c1cccc(C(N)=O)c1 + hydrogen chloride, Cl: chlorination of a saturated carbon | -28.1 | -26.9
- CC(C)(C)COC(=O)c1cccc(C(N)=O)c1 + nitric acid, O[N+](=O)[O-] = CC(C)(C)COC(=O)c1cc(C(N)=O)cc([N+](=O)[O-])c1 + water, O: nitration of the aromatic ring with nitric acid | -28.5 | -27.0
- CC(C)(C)COC(=O)c1cccc(C(N)=O)c1 + water, O = CC(C)(C)CO + NC(=O)c1cccc(C(=O)O)c1: hydrolysis of the C(=O)-O bond | 5.4 | 3.3
- CC(C)(C)COC(=O)c1cccc(C2CC2)c1 + nitric acid, O[N+](=O)[O-] = CC(C)(C)COC(=O)c1ccc([N+](=O)[O-])c(C2CC2)c1 + water, O: nitration of the aromatic ring with nitric acid | -26.8 | -25.2
- CC(C)(C)COC(=O)c1cccc(C2CC2)c1 + chlorine, ClCl = CC(C)(C)C(Cl)OC(=O)c1cccc(C2CC2)c1 + hydrogen chloride, Cl: chlorination of a saturated carbon | -30.5 | -29.4
- CC(C)(C)COC(=O)c1cccc(C2CC2)c1 + hydrogen, [H][H] = CC(C)c1cccc(C(=O)OCC(C)(C)C)c1: opening of the three-membered ring with hydrogen | -36.5 | -28.6
- CC(C)(C)COC(=O)c1cccc(C2CC2)c1 + nitric acid, O[N+](=O)[O-] = CC(C)(C)COC(=O)c1cccc(C2CC2)c1[N+](=O)[O-] + water, O: nitration of the aromatic ring with nitric acid | -24.5 | -22.7
- CC(C)(C)COC(=O)c1cccc(C=O)c1 + water, O = CC(C)(C)CO + O=Cc1cccc(C(=O)O)c1: hydrolysis of the C(=O)-O bond | 5.4 | 3.4
- CC(C)(C)COC(=O)c1cccc(C=O)c1 + hydroxylamine, NO = CC(C)(C)COC(=O)c1cccc(C=NO)c1 + water, O: oxime formation | -12.7 | -11.3
- CC(C)(C)COC(=O)c1cccc(C=O)c1 + chlorine, ClCl = CC(C)(CCl)COC(=O)c1cccc(C=O)c1 + hydrogen chloride, Cl: chlorination of a saturated carbon | -28.6 | -27.5
- CC(C)(C)COC(=O)c1cccc(C=O)c1 + methylamine, CN = CN=Cc1cccc(C(=O)OCC(C)(C)C)c1 + water, O: imine formation with methylamine | -5.5 | -4.2
- CC(C)(C)COC(=O)c1cccc(CN)c1 + chlorine, ClCl = CC(C)(C)COC(=O)c1ccc(Cl)c(CN)c1 + hydrogen chloride, Cl: chlorination of the aromatic ring | -30.0 | -29.0
- CC(C)(C)COC(=O)c1cccc(CN)c1 + chlorine, ClCl = CC(C)(C)C(Cl)OC(=O)c1cccc(CN)c1 + hydrogen chloride, Cl: chlorination of a saturated carbon | -30.4 | -29.4
- CC(C)(C)COC(=O)c1cccc(CN)c1 + nitric acid, O[N+](=O)[O-] = CC(C)(C)COC(=O)c1ccc([N+](=O)[O-])c(CN)c1 + water, O: nitration of the aromatic ring with nitric acid | -27.9 | -25.9
- CC(C)(C)COC(=O)c1cccc(CN)c1 + chlorine, ClCl = CC(C)(C)COC(=O)c1cc(CN)ccc1Cl + hydrogen chloride, Cl: chlorination of the aromatic ring | -24.7 | -24.0